# Isomers, calculated (isolated molecules, 298.15 K, machine-learned potential, ±0.2 kcal/mol)

## C8H12O4

isomer: enthalpy above the lowest of these (kcal/mol)
O=C(O)C[C@@H]1CC[C@@H](CO)C1=O: 0.0
O=C(O)C[C@@H]1CC[C@H](CO)C1=O: 2.0

## C9H16N2O2

O=C(O[C@@H]1CCNC1)[C@@H]1CCNC1: 0.0
O=C(O[C@@H]1CCNC1)[C@H]1CCNC1: 0.6